Distorted molecules: calculated forces (kcal/mol/Å, ±0.2) and positions (Å); atoms in the order of the SMILES, hydrogens last

**CC[C@@H](CO)Cc1ccc(Cl)cc1**

Energy above the relaxed shape: 9.1 kcal/mol

atom Fx Fy Fz x y z
C1 -23.7 49.1 58.8 -1.246 3.220 -1.421
C2 -5.4 -22.2 6.9 -0.103 2.609 -0.635
C3 49.1 27.8 34.3 -0.352 1.104 -0.317
C4 -25.7 -25.9 -28.7 -0.561 0.288 -1.516
O5 5.0 12.3 17.3 0.585 0.354 -2.360
C6 -21.4 7.5 -15.6 0.886 0.563 0.525
C7 5.4 16.6 -7.1 0.696 -0.850 0.975
C8 -29.0 -11.5 35.6 -0.126 -1.166 2.019
C9 14.4 24.6 -16.0 -0.373 -2.476 2.455
C10 -17.4 -33.3 21.4 0.288 -3.469 1.750
Cl11 1.4 5.2 -2.2 0.032 -5.134 2.254
C12 18.3 25.0 -13.2 1.107 -3.229 0.684
C13 19.8 -35.9 -34.9 1.315 -1.879 0.332
H14 -2.0 -8.3 -20.9 -1.355 2.843 -2.403
H15 -1.4 -23.7 -9.2 -1.100 4.337 -1.439
H16 23.2 -4.8 -20.8 -2.217 3.123 -0.833
H17 11.7 -2.5 -5.5 0.798 2.714 -1.211
H18 -8.0 1.2 -8.4 0.092 3.108 0.328
H19 -12.3 -5.4 -0.1 -1.202 1.063 0.348
H20 0.3 11.0 -3.3 -0.753 -0.767 -1.229
H21 9.1 -6.8 5.3 -1.454 0.661 -2.063
H22 -3.4 -9.6 -14.2 0.408 -0.154 -3.135
H23 -0.8 3.3 5.9 1.769 0.628 -0.115
H24 5.3 3.0 -1.2 0.977 1.205 1.399
H25 -2.7 7.6 3.3 -0.629 -0.380 2.552
H26 1.4 -5.5 -3.0 -1.013 -2.653 3.307
H27 -7.1 3.6 4.9 1.636 -4.022 0.157
H28 -4.0 -2.2 10.6 1.943 -1.661 -0.542

**C=CC[C@@H]1O[C@@H]1[SiH3]**

Energy above the relaxed shape: 17.7 kcal/mol

atom Fx Fy Fz x y z
C1 -109.7 16.4 -36.9 -1.862 -1.159 -1.897
C2 104.8 -51.3 48.4 -0.894 -0.691 -1.218
C3 21.9 70.3 -63.0 -0.697 0.586 -0.593
C4 2.2 -24.8 87.0 -0.615 0.590 0.839
O5 -2.3 -1.5 -2.2 0.009 1.669 1.526
C6 1.4 1.3 -33.0 0.644 0.373 1.665
Si7 -33.6 -47.0 16.9 2.392 0.181 0.852
H8 5.0 -13.0 -7.5 -1.953 -2.161 -2.236
H9 26.9 -20.8 -0.9 -2.778 -0.502 -2.045
H10 -23.8 18.1 -9.1 -0.028 -1.402 -0.995
H11 -15.7 -16.4 25.2 0.186 1.096 -1.112
H12 -17.2 6.8 -3.1 -1.486 1.262 -0.872
H13 28.2 11.6 -17.9 -1.560 0.231 1.369
H14 0.4 4.9 -0.9 0.486 -0.116 2.627
H15 12.1 7.2 7.7 3.374 0.826 1.680
H16 -0.7 33.2 -1.1 2.619 -1.380 0.850
H17 0.3 5.0 -9.8 2.422 0.679 -0.505

**O=C(O)[C@@H](CC1CC1)C1CC1**

Energy above the relaxed shape: 226.9 kcal/mol

atom Fx Fy Fz x y z
O1 -66.2 -184.5 -162.3 -1.874 -0.679 -0.823
C2 185.5 96.9 69.6 -1.602 0.202 -0.202
O3 -20.0 111.4 147.0 -2.335 0.808 0.557
C4 -54.5 -158.7 -239.7 -0.107 0.600 0.037
C5 166.2 255.7 187.5 0.546 -0.775 0.145
C6 -87.9 -40.8 -102.4 0.402 -1.194 1.522
C7 285.9 56.3 60.8 -0.901 -2.215 1.698
C8 47.5 -254.5 103.9 0.646 -2.506 1.676
C9 24.0 29.7 162.7 0.291 1.126 -1.648
C10 36.2 -0.2 4.7 1.516 2.055 -1.595
C11 -111.0 69.9 -63.5 0.124 2.580 -1.630
H12 -100.0 4.8 -29.9 -3.176 1.036 0.363
H13 42.6 119.9 104.8 0.212 1.295 0.591
H14 -51.2 -154.4 -173.2 0.358 -1.346 -0.532
H15 -75.5 -30.1 -12.8 1.839 -0.431 0.137
H16 24.9 83.9 88.5 0.689 -0.640 2.264
H17 -115.8 -44.9 -220.5 -1.358 -2.393 0.945
H18 -87.9 12.6 162.4 -1.446 -2.122 2.450
H19 -33.6 72.6 9.3 1.126 -3.434 1.038
H20 -44.2 47.4 -62.4 1.187 -3.002 2.786
H21 -10.3 -30.3 -43.9 0.029 0.422 -2.340
H22 -13.1 -20.6 -5.7 2.037 2.294 -0.647
H23 -47.4 8.4 11.7 2.354 2.058 -2.379
H24 66.1 -38.5 -21.9 -0.639 3.161 -0.861
H25 39.7 -12.0 25.4 -0.394 2.976 -2.595

**C[S@@](=O)c1cc(C(F)(F)F)n[nH]1**

Energy above the relaxed shape: 10.2 kcal/mol

atom Fx Fy Fz x y z
C1 -2.0 3.8 -3.1 -0.140 2.045 -2.075
S2 -11.9 31.7 -14.7 -1.571 1.435 -1.180
O3 6.8 -3.4 6.8 -2.352 0.592 -2.119
C4 -23.9 -132.1 -17.7 -0.670 0.383 -0.162
C5 19.6 28.4 22.2 0.198 0.307 0.865
C6 -2.0 -6.8 -2.3 0.403 -1.047 1.182
C7 -0.5 1.7 -0.5 1.288 -1.608 2.245
F8 -0.1 -0.1 0.2 2.219 -2.422 1.745
F9 0.2 -0.2 -0.2 0.603 -2.303 3.155
F10 0.3 0.2 0.2 1.919 -0.617 2.886
N11 -4.9 22.5 -7.0 -0.305 -1.868 0.411
N12 12.3 56.4 9.6 -0.965 -1.050 -0.409
H13 -0.1 -1.0 0.3 0.331 1.213 -2.592
H14 -0.1 0.0 0.2 0.544 2.508 -1.366
H15 0.9 0.1 -0.7 -0.509 2.784 -2.782
H16 5.0 -2.3 6.0 0.632 1.171 1.332
H17 0.2 1.1 0.5 -1.597 -1.395 -1.114

**[N-]=[N+]=NC(=O)CBr**

Energy above the relaxed shape: 49.0 kcal/mol

atom Fx Fy Fz x y z
N1 -37.6 -82.8 -3.7 2.298 2.295 -0.426
N2 -10.1 63.4 2.9 1.648 1.333 -0.500
N3 43.4 -18.5 -10.6 0.742 0.477 -0.772
C4 -0.6 171.7 37.2 -0.161 0.124 0.250
O5 -10.1 -128.6 -68.4 -0.254 1.079 1.189
C6 81.1 8.2 209.1 -1.175 -0.895 -0.169
Br7 -28.1 20.0 -16.6 0.108 -2.511 0.561
H8 -27.2 -26.1 -136.5 -1.393 -1.125 -1.073
H9 -10.8 -7.2 -13.5 -1.907 -0.867 0.632

**CS(=O)(=O)[C@@H]1C[C@H]1C(F)F**

Energy above the relaxed shape: 51.1 kcal/mol

atom Fx Fy Fz x y z
C1 -31.6 182.5 8.6 -1.850 0.182 -1.517
S2 25.7 -159.3 -61.1 -1.750 0.329 0.231
O3 14.5 166.3 45.6 -1.628 1.626 0.567
O4 -28.6 -18.4 13.9 -2.743 -0.490 0.801
C5 -33.4 3.8 32.3 -0.200 -0.469 0.463
C6 -5.1 -97.1 -13.8 0.695 0.023 1.685
C7 171.9 64.7 -96.5 0.955 0.304 0.338
C8 -89.8 47.2 -38.6 2.310 -0.374 -0.340
F9 2.3 -61.0 19.9 2.420 -1.611 -0.006
F10 4.8 0.4 25.9 2.053 -0.351 -1.737
H11 43.6 -24.9 3.1 -2.891 0.718 -1.699
H12 -27.1 -41.1 20.8 -1.075 0.887 -2.029
H13 0.4 -111.4 -38.1 -1.942 -0.751 -1.786
H14 -3.9 -27.4 -6.7 -0.145 -1.490 0.233
H15 3.0 5.0 5.7 1.161 -0.822 2.166
H16 -39.3 68.2 62.1 0.173 0.693 2.187
H17 -23.2 -23.1 3.5 1.060 1.375 0.029
H18 15.9 25.4 13.2 3.259 0.079 -0.246